Proton affinities, computed (isolated molecules, 298.15 K, ±1.8 kJ/mol):

COC(O)CC#N:

| ion formed | atom | proton affinity (kJ/mol) |
| --- | --- | --- |
| COC(O)CC#[NH+] | N | 807.1 |
| C[OH+]C(O)CC#N | O | 770.4 |

CC1CCNCO1:

| ion formed | atom | proton affinity (kJ/mol) |
| --- | --- | --- |
| CC1CC[NH2+]CO1 | N | 927.0 |

N#CCC=CC(N)=O:

| ion formed | atom | proton affinity (kJ/mol) |
| --- | --- | --- |
| N#CCC=CC(N)=[OH+] | O | 856.1 |

C#Cc1coc(SC)n1:

| ion formed | atom | proton affinity (kJ/mol) |
| --- | --- | --- |
| C#Cc1coc(SC)[nH+]1 | N | 905.2 |
| C#Cc1coc([SH+]C)n1 | S | 771.1 |

COCCCCBr:

| ion formed | atom | proton affinity (kJ/mol) |
| --- | --- | --- |
| C[OH+]CCCCBr | O | 849.9 |